## Computed isomers of C4H2ClNO2 (isolated molecules, 298.15 K, ±1.5 kJ/mol)

{"isomer": "O=Cc1cc(Cl)no1", "relative_enthalpy_kj_per_mol": 126.8}
{"isomer": "O=Cc1cc(Cl)on1", "relative_enthalpy_kj_per_mol": 124.7}
{"isomer": "O=Cc1nc(Cl)co1", "relative_enthalpy_kj_per_mol": 29.3}
{"isomer": "O=Cc1coc(Cl)n1", "relative_enthalpy_kj_per_mol": 24.3}
{"isomer": "N#CCC(=O)C(=O)Cl", "relative_enthalpy_kj_per_mol": 0.0}